# Conformers of C=CCC[C@H](C=O)CC(=O)O (calculated, isolated molecules, atoms numbered as in the SMILES, hydrogens last, ±0.4 kJ/mol)

conformer	shape	relative energy (kJ/mol)
1	C1-C2-C3-C4 -119°; C2-C3-C4-C5 59°; C3-C4-C5-C6 -172°; C4-C5-C6-O7 -117°; C4-C5-C8-C9 45°; hydrogen bond O11-H···O7 1.85 Å	0.00
2	C1-C2-C3-C4 120°; C2-C3-C4-C5 -65°; C3-C4-C5-C6 74°; C4-C5-C6-O7 -140°; C4-C5-C8-C9 -162°	2.39
3	C1-C2-C3-C4 -106°; C2-C3-C4-C5 -62°; C3-C4-C5-C6 74°; C4-C5-C6-O7 -131°; C4-C5-C8-C9 -163°	3.28
4	C1-C2-C3-C4 -11°; C2-C3-C4-C5 -67°; C3-C4-C5-C6 -63°; C4-C5-C6-O7 -119°; C4-C5-C8-C9 -71°	4.09
5	C1-C2-C3-C4 -119°; C2-C3-C4-C5 174°; C3-C4-C5-C6 -177°; C4-C5-C6-O7 -143°; C4-C5-C8-C9 63°	4.19